**Calculated acidities of C=CCC=CSC(C=C)S(C)(=O)=O (gas phase, 298.15 K, ±2 kJ/mol)**

ion formed	atom	deprotonation enthalpy (kJ/mol)
C=CCC=CS[C-](C=C)S(C)(=O)=O	C	1425
C=CCC=CSC(C=C)S([CH2-])(=O)=O	C	1503